Computed bond strengths of FN1CCCC1 (isolated molecules, 298.15 K, some bonds left out, ±1.8 kJ/mol):

bond: radicals formed | bond dissociation enthalpy (kJ/mol)
C-H: FN1C[CH]CC1 + [H] (hydrogen atom) | 409.8
F-N: [F] (fluorine atom) + C1CC[N]C1 | 289.7